Reaction enthalpies from bond strengths, calculated (isolated molecules, 298.15 K, bond dissociation enthalpies in kcal/mol, ±0.5 kcal/mol):

CN(CC1CO1)N=O + water, O -> hydroxyoxirane, OC1CO1 + CN(C)N=O
Broken: C-C in CN(CC1CO1)N=O 85.5, O-H in water, O 118.6
Formed: C-O in hydroxyoxirane, OC1CO1 105.5, C-H in CN(C)N=O 89.7
ΔH = 204.1 - 195.2 = 8.9 kcal/mol